## Geometry (calculated, isolated molecules, Å, at the energy minimum)

### C#CC/C=C/C(=O)CC=C, C9H10O

20
C#CC/C=C/C(=O)CC=C
H 1.5900 -3.2577 0.3249
C 0.5967 1.8207 0.6589
H -0.2468 3.6730 1.2562
H 1.0585 3.8166 0.1134
H 1.3102 1.7017 1.4663
H 0.4303 -1.6450 -1.3878
H -0.5372 0.7865 -0.7839
H -1.3875 -3.9834 0.3135
C 0.5286 -3.1184 0.1669
H -0.9849 -1.6957 -0.3663
H -2.2935 3.5162 -2.4277
C -0.7945 3.3443 -0.7370
C 0.1709 3.2253 0.3513
C 0.6732 -0.6185 0.4321
C 0.1040 -1.7846 -0.3504
C 0.1768 0.7237 0.0280
H 0.0282 -5.0581 0.8152
O 1.4888 -0.7702 1.3180
C -1.5915 3.4289 -1.6363
C -0.3202 -4.1053 0.4447

Rotational constants (GHz): 3.180, 0.525, 0.461

### C#CC/C=C\C(=O)CC=C, C9H10O

20
C#CC/C=C\C(=O)CC=C
C -0.4965 -0.3920 -2.8804
C 1.2630 0.8217 3.4856
H 2.0743 0.8406 1.5496
H -0.6950 1.3940 1.9217
H -1.4572 -1.6594 -1.4611
C -0.4649 0.1952 0.2354
H 1.4523 -0.6969 2.0394
C 1.2520 0.3724 2.0946
H -1.4277 0.5025 -0.1517
H 0.1023 -2.2787 -2.0553
H 1.2503 1.5202 5.6416
H -1.6045 0.8506 -4.1702
C 0.2934 -0.7835 -0.5718
C -0.4433 -1.3850 -1.7561
C -1.6213 0.1323 -3.3639
H 0.4589 -0.0891 -3.2933
H -2.5881 -0.1539 -2.9704
C -0.0479 0.6941 1.4075
C 1.2504 1.1960 4.6308
O 1.4493 -1.0812 -0.3320

Rotational constants (GHz): 4.167, 0.516, 0.476

### C#CC/C=C\C(=O)CCC(=O)O, C9H10O3

22
C#CC/C=C\C(=O)CCC(=O)O
H -0.9819 1.0855 3.5628
H 1.4682 -0.3962 -2.4067
H 1.2020 -3.8522 -4.8240
C -1.2095 0.5049 1.4981
C -0.3616 0.9182 2.6810
H -1.2250 -1.0208 -2.8467
O 0.8468 0.0169 0.3944
H 0.3683 0.1533 2.9362
C -0.3655 0.0895 0.3118
C -0.5759 -0.8288 -2.0012
C 0.8543 -1.2662 -2.1613
C 0.3720 2.2017 2.4049
H -1.8591 -0.3341 1.7582
C 1.1020 -3.1140 -4.0681
H 1.7732 3.2503 3.0440
O 0.0960 2.9888 1.5376
C -1.1071 -0.2323 -0.9254
O 1.3745 2.4034 3.2802
H -2.1593 0.0216 -0.9384
H -1.8610 1.3217 1.1837
H 1.2471 -1.6333 -1.2150
C 1.0015 -2.2782 -3.2061

Rotational constants (GHz): 2.587, 0.350, 0.333